Conformers, computed (gas phase, atoms numbered as in the SMILES, hydrogens last, ±0.1 kcal/mol):

N#C[C@@H](CN)CCl:

conformer: shape | energy above the lowest (kcal/mol)
1: C2-C3-C4-N5 60°; C3-C4-N5-H11 -77°; C2-C3-C6-Cl7 173° | 0.00
2: C2-C3-C4-N5 63°; C3-C4-N5-H11 -55°; C2-C3-C6-Cl7 179° | 0.83
3: C2-C3-C4-N5 -60°; C3-C4-N5-H11 73°; C2-C3-C6-Cl7 173° | 0.90
4: C2-C3-C4-N5 178°; C3-C4-N5-H11 155°; C2-C3-C6-Cl7 -69° | 1.02
5: C2-C3-C4-N5 -62°; C3-C4-N5-H11 -174°; C2-C3-C6-Cl7 -63° | 1.73

OC=C=C[C@@H]1CO1:

1: H8-O1-C2-C3 0°; C3-C4-C5-C6 -152° | 0.00
2: H8-O1-C2-C3 0°; C3-C4-C5-C6 -152° | 0.19
3: H8-O1-C2-C3 1°; C3-C4-C5-C6 -15° | 1.79
4: H8-O1-C2-C3 -179°; C3-C4-C5-C6 -150° | 2.12
5: H8-O1-C2-C3 -180°; C3-C4-C5-C6 -150° | 2.33

O=C(/C=C/O)C[N+](=O)[O-]:

1: O1-C2-C3-C4 -2°; C3-C4-O5-H12 0°; O1-C2-C6-N7 168°; C2-C6-N7-O8 91° | 0.00
2: O1-C2-C3-C4 -4°; C3-C4-O5-H12 179°; O1-C2-C6-N7 164°; C2-C6-N7-O8 94° | 0.99
3: O1-C2-C3-C4 172°; C3-C4-O5-H12 -1°; O1-C2-C6-N7 121°; C2-C6-N7-O8 119° | 1.12
4: O1-C2-C3-C4 180°; C3-C4-O5-H12 0°; O1-C2-C6-N7 0°; C2-C6-N7-O8 -90° | 1.50
5: O1-C2-C3-C4 -180°; C3-C4-O5-H12 -180°; O1-C2-C6-N7 0°; C2-C6-N7-O8 -89° | 2.92

O=C(/C=C\O)C[N+](=O)[O-]:

1: O1-C2-C3-C4 0°; C3-C4-O5-H12 0°; O1-C2-C6-N7 -179°; C2-C6-N7-O8 88°; hydrogen bond O5-H···O1 1.70 Å | 0.00
2: O1-C2-C3-C4 -168°; C3-C4-O5-H12 21°; O1-C2-C6-N7 87°; C2-C6-N7-O8 76°; hydrogen bond O5-H···O8 1.73 Å | 7.43

C=C(C)CC(=O)COC:

1: C1-C2-C4-C5 102°; C2-C4-C5-O6 97°; C4-C5-C7-O8 -28°; C5-C7-O8-C9 176° | 0.00
2: C1-C2-C4-C5 113°; C2-C4-C5-O6 -2°; C4-C5-C7-O8 4°; C5-C7-O8-C9 178° | 0.35
3: C1-C2-C4-C5 106°; C2-C4-C5-O6 83°; C4-C5-C7-O8 174°; C5-C7-O8-C9 -73° | 0.59
4: C1-C2-C4-C5 108°; C2-C4-C5-O6 87°; C4-C5-C7-O8 172°; C5-C7-O8-C9 76° | 0.77
5: C1-C2-C4-C5 113°; C2-C4-C5-O6 76°; C4-C5-C7-O8 39°; C5-C7-O8-C9 78° | 0.89

CS[C@@H]1[C@@H](C)[C@@H]2NC[C@@H]3CCCCC[C@@]32CC[C@]1(NN)C(N)=O:

1: C1-S2-C3-C4 -127°; C17-C18-N19-N20 -63°; C18-N19-N20-H52 -41°; C17-C18-C21-N22 -17°; C18-C21-N22-H54 -20° | 0.00
2: C1-S2-C3-C4 -110°; C17-C18-N19-N20 58°; C18-N19-N20-H52 -85°; C17-C18-C21-N22 80°; C18-C21-N22-H54 16° | 1.79
3: C1-S2-C3-C4 -105°; C17-C18-N19-N20 61°; C18-N19-N20-H52 96°; C17-C18-C21-N22 78°; C18-C21-N22-H54 177° | 2.05
4: C1-S2-C3-C4 62°; C17-C18-N19-N20 62°; C18-N19-N20-H52 93°; C17-C18-C21-N22 98°; C18-C21-N22-H54 -8° | 3.30